Bonds broken and formed, calculated (isolated molecules, 298.15 K, bond dissociation enthalpies in kcal/mol, from a machine-learned potential, ±0.6 kcal/mol)

COCCC(Cl)c1ccc([N+](=O)[O-])cc1 + hydrogen bromide, Br -> COCBr + CC(Cl)c1ccc([N+](=O)[O-])cc1: ΔH 4.4 kcal/mol
  broken: C-C in COCCC(Cl)c1ccc([N+](=O)[O-])cc1 88.4, Br-H in hydrogen bromide, Br 87.2
  formed: C-Br in COCBr 69.3, C-H in CC(Cl)c1ccc([N+](=O)[O-])cc1 101.9